**Effects of one substituent (calculated, isolated molecules, 298.15 K, from a machine-learned potential, ±2 kJ/mol)**

Bond dissociation enthalpy:

substituent	molecule	product	bond dissociation enthalpy (kJ/mol)
methyl	CCOC(=O)OCS(C)=O	CCOC([O])=O + [CH2]S(C)=O	357
isopropyl	CC(C)COC(=O)OCS(C)=O	CC(C)COC([O])=O + [CH2]S(C)=O	357
H	COC(=O)OCS(C)=O	COC([O])=O + [CH2]S(C)=O	358
acetoxy	CC(=O)OCOC(=O)OCS(C)=O	CC(=O)OCOC([O])=O + [CH2]S(C)=O	360
methoxycarbonyl	COC(=O)COC(=O)OCS(C)=O	COC(=O)COC([O])=O + [CH2]S(C)=O	360
trimethylsilyl	CS(=O)COC(=O)OC[Si](C)(C)C	[CH2]S(C)=O + C[Si](C)(C)COC([O])=O	360
4-cyanophenyl	CS(=O)COC(=O)OCc1ccc(C#N)cc1	[CH2]S(C)=O + N#Cc1ccc(COC([O])=O)cc1	360
acetamido	CC(=O)NCOC(=O)OCS(C)=O	CC(=O)NCOC([O])=O + [CH2]S(C)=O	364

substituent	molecule	product	bond dissociation enthalpy (kJ/mol)
chloro	ClCNCCl	Cl[CH]NCCl + [H]	394
acetamido	CC(=O)NCNCCl	CC(=O)NCN[CH]Cl + [H]	400
tert-butyl	CC(C)(C)CNCCl	CC(C)(C)CN[CH]Cl + [H]	403
methoxy	COCNCCl	COCN[CH]Cl + [H]	403
cyclopropyl	ClCNCC1CC1	Cl[CH]NCC1CC1 + [H]	404
hydroxymethyl	OCCNCCl	OCCN[CH]Cl + [H]	404
carbamoyl	NC(=O)CNCCl	NC(=O)CN[CH]Cl + [H]	405
acetoxy	CC(=O)OCNCCl	CC(=O)OCN[CH]Cl + [H]	412

Deprotonation enthalpy:

substituent	molecule	product	deprotonation enthalpy (kJ/mol)
nitro	O=CCNS(=O)(=O)c1cccc([N+](=O)[O-])c1	O=CC[N-]S(=O)(=O)c1cccc([N+](=O)[O-])c1	1373
cyano	N#Cc1cccc(S(=O)(=O)NCC=O)c1	N#Cc1cccc(S(=O)(=O)[N-]CC=O)c1	1373
methylsulfonyl	CS(=O)(=O)c1cccc(S(=O)(=O)NCC=O)c1	CS(=O)(=O)c1cccc(S(=O)(=O)[N-]CC=O)c1	1376
hydroxy	O=CCNS(=O)(=O)c1cccc(O)c1	O=CC[N-]S(=O)(=O)c1cccc(O)c1	1399
methylthio	CSc1cccc(S(=O)(=O)NCC=O)c1	CSc1cccc(S(=O)(=O)[N-]CC=O)c1	1399
methoxy	COc1cccc(S(=O)(=O)NCC=O)c1	COc1cccc(S(=O)(=O)[N-]CC=O)c1	1403
ethyl	CCc1cccc(S(=O)(=O)NCC=O)c1	CCc1cccc(S(=O)(=O)[N-]CC=O)c1	1410
dimethylamino	CN(C)c1cccc(S(=O)(=O)NCC=O)c1	CN(C)c1cccc(S(=O)(=O)[N-]CC=O)c1	1416